Geometry (computed, gas phase, Å, at the energy minimum)

28
C8H16N2O2
H 1.4717 -0.5689 -2.6666
H -0.1460 1.4435 0.0465
H -0.0980 -0.0195 2.1021
H 2.7040 -2.1926 -1.3441
C 0.4924 -0.9796 -2.4434
C 1.1752 -1.3154 -0.1037
N -0.4238 0.9404 2.0915
O 0.8857 -1.5528 1.0603
H 2.9355 -0.4757 -1.0282
C -2.1231 -0.0152 -1.1519
H 1.5079 1.8024 1.7887
H -2.2525 2.3324 1.6079
H -0.2523 -0.3790 -2.9559
H 1.0137 1.5505 3.4730
H -3.1040 -0.3657 -1.4316
H 0.2931 2.8544 2.5284
H 0.4401 -1.9992 -2.8340
C 0.6590 1.8311 2.4842
C -1.1453 -1.0074 -0.5958
O -1.7141 2.4056 0.8135
H -2.4611 -0.3173 1.0221
H 3.2234 -1.6573 0.2652
H -1.7267 0.7804 -1.7671
C -0.9371 1.2217 0.7759
C -1.7442 0.0446 0.2964
H -1.5039 -2.0166 -0.4308
C 2.6011 -1.4143 -0.5886
N 0.2292 -0.9303 -1.0140

Structure: CN[C@H](O)[C@H]1C[C@H]1N(C)C(C)=O